Computed conformers (gas phase, atoms numbered as in the SMILES, hydrogens last, machine-learned potential, ±0.4 kJ/mol)

COCCC(=S)OCc1ccc(OC)cc1

conformer,shape,relative energy (kJ/mol)
1,C1-O2-C3-C4 -176°; O2-C3-C4-C5 62°; C3-C4-C5-S6 65°; C4-C5-O7-C8 177°; C5-O7-C8-C9 -177°,0.0
2,C1-O2-C3-C4 177°; O2-C3-C4-C5 -60°; C3-C4-C5-S6 132°; C4-C5-O7-C8 179°; C5-O7-C8-C9 -180°,1.3
3,C1-O2-C3-C4 176°; O2-C3-C4-C5 -61°; C3-C4-C5-S6 138°; C4-C5-O7-C8 179°; C5-O7-C8-C9 -172°,1.4
4,C1-O2-C3-C4 -179°; O2-C3-C4-C5 180°; C3-C4-C5-S6 102°; C4-C5-O7-C8 178°; C5-O7-C8-C9 -179°,2.3
5,C1-O2-C3-C4 180°; O2-C3-C4-C5 179°; C3-C4-C5-S6 104°; C4-C5-O7-C8 179°; C5-O7-C8-C9 -179°,2.8

CC(=O)Nc1cc(C)[nH]n1

conformer,shape,relative energy (kJ/mol)
1,C1-C2-N4-C5 179°; C2-N4-C5-C6 0°,0.0
2,C1-C2-N4-C5 -1°; C2-N4-C5-C6 180°,13.3
3,C1-C2-N4-C5 1°; C2-N4-C5-C6 -1°,13.4
4,C1-C2-N4-C5 178°; C2-N4-C5-C6 -179°,30.7

COC1(SCc2nnoc2C(F)F)CCNCC1

conformer,shape,relative energy (kJ/mol)
1,C1-O2-C3-S4 69°; O2-C3-S4-C5 33°; C3-S4-C5-C6 60°; S4-C5-C6-N7 68°; O9-C10-C11-F12 154°; O2 on C3 axial; S4 on C3 equatorial,0.0
2,C1-O2-C3-S4 66°; O2-C3-S4-C5 65°; C3-S4-C5-C6 -60°; S4-C5-C6-N7 107°; O9-C10-C11-F12 -78°; O2 on C3 axial; S4 on C3 equatorial,0.9
3,C1-O2-C3-S4 67°; O2-C3-S4-C5 52°; C3-S4-C5-C6 101°; S4-C5-C6-N7 -104°; O9-C10-C11-F12 -170°; O2 on C3 axial; S4 on C3 equatorial,3.6
4,C1-O2-C3-S4 68°; O2-C3-S4-C5 56°; C3-S4-C5-C6 -162°; S4-C5-C6-N7 -84°; O9-C10-C11-F12 -81°; O2 on C3 axial; S4 on C3 equatorial,3.8
5,C1-O2-C3-S4 65°; O2-C3-S4-C5 52°; C3-S4-C5-C6 -142°; S4-C5-C6-N7 82°; O9-C10-C11-F12 -74°; O2 on C3 axial; S4 on C3 equatorial,4.1

C(=C/CCc1ccccc1)/CCc1ccccc1

conformer,shape,relative energy (kJ/mol)
1,C1-C2-C3-C4 111°; C2-C3-C4-C5 -68°; C3-C4-C5-C6 96°; C2-C1-C11-C12 -115°; C1-C11-C12-C13 -175°,0.0
2,C1-C2-C3-C4 111°; C2-C3-C4-C5 -69°; C3-C4-C5-C6 98°; C2-C1-C11-C12 -117°; C1-C11-C12-C13 -175°,0.2
3,C1-C2-C3-C4 96°; C2-C3-C4-C5 -70°; C3-C4-C5-C6 -81°; C2-C1-C11-C12 117°; C1-C11-C12-C13 179°,6.3
4,C1-C2-C3-C4 102°; C2-C3-C4-C5 180°; C3-C4-C5-C6 89°; C2-C1-C11-C12 102°; C1-C11-C12-C13 180°,10.5

C(=C\CCc1ccccc1)/CCc1ccccc1

conformer,shape,relative energy (kJ/mol)
1,C1-C2-C3-C4 114°; C2-C3-C4-C5 -65°; C3-C4-C5-C6 103°; C2-C1-C11-C12 111°; C1-C11-C12-C13 60°,0.0
2,C1-C2-C3-C4 120°; C2-C3-C4-C5 66°; C3-C4-C5-C6 83°; C2-C1-C11-C12 8°; C1-C11-C12-C13 65°,5.8
3,C1-C2-C3-C4 107°; C2-C3-C4-C5 -64°; C3-C4-C5-C6 97°; C2-C1-C11-C12 114°; C1-C11-C12-C13 -180°,7.4
4,C1-C2-C3-C4 111°; C2-C3-C4-C5 -75°; C3-C4-C5-C6 111°; C2-C1-C11-C12 113°; C1-C11-C12-C13 -75°,8.2

C#Cc1cc(S(C)(=O)=O)nc(C2CC2)n1

conformer,shape,relative energy (kJ/mol)
1,C4-C5-S6-C7 135°; N10-C11-C12-C13 143°,0.0
2,C4-C5-S6-C7 134°; N10-C11-C12-C13 -35°,0.4
3,C4-C5-S6-C7 -175°; N10-C11-C12-C13 146°,2.5